Conformers, computed (isolated molecules, atoms numbered as in the SMILES, hydrogens last, machine-learned potential, ±0.4 kJ/mol):

**C=CCCO[SiH2]CC=C**

| conformer | shape | ΔE (kJ/mol) |
| --- | --- | --- |
| 1 | C1-C2-C3-C4 118°; C2-C3-C4-O5 62°; C3-C4-O5-Si6 -162°; C4-O5-Si6-C7 60°; O5-Si6-C7-C8 50° | 0.0 |
| 2 | C1-C2-C3-C4 116°; C2-C3-C4-O5 178°; C3-C4-O5-Si6 -177°; C4-O5-Si6-C7 -180°; O5-Si6-C7-C8 173° | 0.4 |
| 3 | C1-C2-C3-C4 -116°; C2-C3-C4-O5 -176°; C3-C4-O5-Si6 179°; C4-O5-Si6-C7 179°; O5-Si6-C7-C8 -60° | 0.5 |
| 4 | C1-C2-C3-C4 -122°; C2-C3-C4-O5 -63°; C3-C4-O5-Si6 168°; C4-O5-Si6-C7 84°; O5-Si6-C7-C8 -65° | 0.5 |
| 5 | C1-C2-C3-C4 -114°; C2-C3-C4-O5 -176°; C3-C4-O5-Si6 -180°; C4-O5-Si6-C7 57°; O5-Si6-C7-C8 55° | 1.2 |

**C=CCCO[SiH2]O**

| conformer | shape | ΔE (kJ/mol) |
| --- | --- | --- |
| 1 | C1-C2-C3-C4 -115°; C2-C3-C4-O5 70°; C3-C4-O5-Si6 -113°; C4-O5-Si6-O7 57°; O5-Si6-O7-H17 40° | 0.0 |
| 2 | C1-C2-C3-C4 -132°; C2-C3-C4-O5 54°; C3-C4-O5-Si6 69°; C4-O5-Si6-O7 -68°; O5-Si6-O7-H17 -46° | 3.3 |
| 3 | C1-C2-C3-C4 -120°; C2-C3-C4-O5 -63°; C3-C4-O5-Si6 162°; C4-O5-Si6-O7 67°; O5-Si6-O7-H17 68° | 4.3 |
| 4 | C1-C2-C3-C4 -120°; C2-C3-C4-O5 -63°; C3-C4-O5-Si6 172°; C4-O5-Si6-O7 -62°; O5-Si6-O7-H17 -65° | 4.6 |
| 5 | C1-C2-C3-C4 -116°; C2-C3-C4-O5 -175°; C3-C4-O5-Si6 -174°; C4-O5-Si6-O7 66°; O5-Si6-O7-H17 68° | 5.3 |

**C=CCCO[SiH2]OC(C)=O**

| conformer | shape | ΔE (kJ/mol) |
| --- | --- | --- |
| 1 | C1-C2-C3-C4 -109°; C2-C3-C4-O5 -174°; C3-C4-O5-Si6 -114°; C4-O5-Si6-O7 87°; O5-Si6-O7-C8 -69° | 0.0 |
| 2 | C1-C2-C3-C4 -116°; C2-C3-C4-O5 -62°; C3-C4-O5-Si6 146°; C4-O5-Si6-O7 89°; O5-Si6-O7-C8 -66° | 0.9 |
| 3 | C1-C2-C3-C4 117°; C2-C3-C4-O5 175°; C3-C4-O5-Si6 146°; C4-O5-Si6-O7 87°; O5-Si6-O7-C8 -67° | 1.7 |
| 4 | C1-C2-C3-C4 121°; C2-C3-C4-O5 -60°; C3-C4-O5-Si6 -106°; C4-O5-Si6-O7 -93°; O5-Si6-O7-C8 67° | 4.2 |
| 5 | C1-C2-C3-C4 -115°; C2-C3-C4-O5 -175°; C3-C4-O5-Si6 -98°; C4-O5-Si6-O7 68°; O5-Si6-O7-C8 179° | 7.1 |

**C=CCCO[SiH2]P(C)C**

| conformer | shape | ΔE (kJ/mol) |
| --- | --- | --- |
| 1 | C1-C2-C3-C4 117°; C2-C3-C4-O5 -66°; C3-C4-O5-Si6 151°; C4-O5-Si6-P7 -166°; O5-Si6-P7-C8 51° | 0.0 |
| 2 | C1-C2-C3-C4 116°; C2-C3-C4-O5 -64°; C3-C4-O5-Si6 163°; C4-O5-Si6-P7 -166°; O5-Si6-P7-C8 53° | 0.0 |
| 3 | C1-C2-C3-C4 -122°; C2-C3-C4-O5 -63°; C3-C4-O5-Si6 170°; C4-O5-Si6-P7 -178°; O5-Si6-P7-C8 -52° | 0.1 |
| 4 | C1-C2-C3-C4 116°; C2-C3-C4-O5 62°; C3-C4-O5-Si6 -160°; C4-O5-Si6-P7 60°; O5-Si6-P7-C8 72° | 0.1 |
| 5 | C1-C2-C3-C4 -116°; C2-C3-C4-O5 -177°; C3-C4-O5-Si6 179°; C4-O5-Si6-P7 180°; O5-Si6-P7-C8 -52° | 0.9 |

**C=CCCO[SiH2]c1ccc(OC)cc1**

| conformer | shape | ΔE (kJ/mol) |
| --- | --- | --- |
| 1 | C1-C2-C3-C4 -118°; C2-C3-C4-O5 -63°; C3-C4-O5-Si6 160°; C4-O5-Si6-C7 -54°; O5-Si6-C7-C8 -49° | 0.0 |
| 2 | C1-C2-C3-C4 -112°; C2-C3-C4-O5 -177°; C3-C4-O5-Si6 -99°; C4-O5-Si6-C7 56°; O5-Si6-C7-C8 75° | 0.2 |
| 3 | C1-C2-C3-C4 -119°; C2-C3-C4-O5 -62°; C3-C4-O5-Si6 -176°; C4-O5-Si6-C7 59°; O5-Si6-C7-C8 -127° | 0.8 |
| 4 | C1-C2-C3-C4 -115°; C2-C3-C4-O5 -176°; C3-C4-O5-Si6 -175°; C4-O5-Si6-C7 58°; O5-Si6-C7-C8 72° | 1.6 |
| 5 | C1-C2-C3-C4 116°; C2-C3-C4-O5 173°; C3-C4-O5-Si6 170°; C4-O5-Si6-C7 -61°; O5-Si6-C7-C8 -53° | 1.6 |

**C=CCO[SiH2]CF**

| conformer | shape | ΔE (kJ/mol) |
| --- | --- | --- |
| 1 | C1-C2-C3-O4 1°; C2-C3-O4-Si5 -172°; C3-O4-Si5-C6 -67°; O4-Si5-C6-F7 65° | 0.0 |
| 2 | C1-C2-C3-O4 1°; C2-C3-O4-Si5 -101°; C3-O4-Si5-C6 71°; O4-Si5-C6-F7 66° | 0.5 |
| 3 | C1-C2-C3-O4 -121°; C2-C3-O4-Si5 106°; C3-O4-Si5-C6 -55°; O4-Si5-C6-F7 71° | 0.9 |
| 4 | C1-C2-C3-O4 -130°; C2-C3-O4-Si5 78°; C3-O4-Si5-C6 -70°; O4-Si5-C6-F7 -57° | 2.3 |
| 5 | C1-C2-C3-O4 128°; C2-C3-O4-Si5 -170°; C3-O4-Si5-C6 -69°; O4-Si5-C6-F7 63° | 2.6 |